Computed electron affinities of radicals (isolated molecules, 298.15 K, machine-learned potential, ±0.6 kcal/mol)

| radical | anion | electron affinity (kcal/mol) |
| --- | --- | --- |
| C=Cc1cccc(C(=O)[N]CC(C)(C)C)c1 | C=Cc1cccc(C(=O)[N-]CC(C)(C)C)c1 | 69.1 |